**Acidities, computed (isolated molecules, 298.15 K, from a machine-learned potential, ±2 kJ/mol)**

**Sc1cccc(Cl)n1**

ion formed	atom	deprotonation enthalpy (kJ/mol)
[S-]c1cccc(Cl)n1	S	1394

**Sc1cccc(S)n1**

ion formed	atom	deprotonation enthalpy (kJ/mol)
[S-]c1cccc(S)n1	S	1404

**C#Cc1ccc(C)cn1**

ion formed	atom	deprotonation enthalpy (kJ/mol)
[C-]#Cc1ccc(C)cn1	C	1548

**C#Cc1ccc(F)nc1**

ion formed	atom	deprotonation enthalpy (kJ/mol)
[C-]#Cc1ccc(F)nc1	C	1525

**C#Cc1ccc(O)nc1**

ion formed	atom	deprotonation enthalpy (kJ/mol)
C#Cc1ccc([O-])nc1	O	1423
[C-]#Cc1ccc(O)nc1	C	1541

**C#Cc1ccc(S)nc1**

ion formed	atom	deprotonation enthalpy (kJ/mol)
C#Cc1ccc([S-])nc1	S	1397
[C-]#Cc1ccc(S)nc1	C	1528